# Calculated bond dissociation enthalpies (gas phase, 298.15 K, ±2 kJ/mol)

## CN(C)c1cc2ccc(O)cc2o1

{"bond": "C-N", "radicals_formed": "methyl radical, [CH3] + C[N]c1cc2ccc(O)cc2o1", "bond_dissociation_enthalpy_kj_per_mol": 254.5}
{"bond": "O-H", "radicals_formed": "CN(C)c1cc2ccc([O])cc2o1 + hydrogen atom, [H]", "bond_dissociation_enthalpy_kj_per_mol": 334.0}
{"bond": "C-H", "radicals_formed": "[CH2]N(C)c1cc2ccc(O)cc2o1 + hydrogen atom, [H]", "bond_dissociation_enthalpy_kj_per_mol": 386.1}
{"bond": "C-N", "radicals_formed": "C[N]C + Oc1ccc2c[c]oc2c1", "bond_dissociation_enthalpy_kj_per_mol": 443.4}
{"bond": "C-O", "radicals_formed": "CN(C)c1cc2cc[c]cc2o1 + hydroxyl radical, [OH]", "bond_dissociation_enthalpy_kj_per_mol": 462.6}
{"bond": "C-H", "radicals_formed": "CN(C)c1cc2[c]cc(O)cc2o1 + hydrogen atom, [H]", "bond_dissociation_enthalpy_kj_per_mol": 474.3}
{"bond": "C-H", "radicals_formed": "CN(C)c1cc2c[c]c(O)cc2o1 + hydrogen atom, [H]", "bond_dissociation_enthalpy_kj_per_mol": 475.1}
{"bond": "C-H", "radicals_formed": "CN(C)c1cc2ccc(O)[c]c2o1 + hydrogen atom, [H]", "bond_dissociation_enthalpy_kj_per_mol": 484.4}
{"bond": "C-H", "radicals_formed": "CN(C)c1[c]c2ccc(O)cc2o1 + hydrogen atom, [H]", "bond_dissociation_enthalpy_kj_per_mol": 504.2}

## COC(=O)C1CC(C(F)(F)F)OC1=O

{"bond": "C-C", "radicals_formed": "CO[C]=O + O=C1[CH]CC(C(F)(F)F)O1", "bond_dissociation_enthalpy_kj_per_mol": 361.5}
{"bond": "C-O", "radicals_formed": "methyl radical, [CH3] + [O]C(=O)C1CC(C(F)(F)F)OC1=O", "bond_dissociation_enthalpy_kj_per_mol": 379.9}
{"bond": "C-H", "radicals_formed": "COC(=O)[C]1CC(C(F)(F)F)OC1=O + hydrogen atom, [H]", "bond_dissociation_enthalpy_kj_per_mol": 389.4}
{"bond": "C-C", "radicals_formed": "COC(=O)C1C[CH]OC1=O + F[C](F)F", "bond_dissociation_enthalpy_kj_per_mol": 401.2}
{"bond": "C-H", "radicals_formed": "COC(=O)C1C[C](C(F)(F)F)OC1=O + hydrogen atom, [H]", "bond_dissociation_enthalpy_kj_per_mol": 415.2}
{"bond": "C-H", "radicals_formed": "[CH2]OC(=O)C1CC(C(F)(F)F)OC1=O + hydrogen atom, [H]", "bond_dissociation_enthalpy_kj_per_mol": 419.7}
{"bond": "C-H", "radicals_formed": "COC(=O)C1[CH]C(C(F)(F)F)OC1=O + hydrogen atom, [H]", "bond_dissociation_enthalpy_kj_per_mol": 424.8}
{"bond": "C-O", "radicals_formed": "methoxy radical, C[O] + O=[C]C1CC(C(F)(F)F)OC1=O", "bond_dissociation_enthalpy_kj_per_mol": 429.8}
{"bond": "C-F", "radicals_formed": "COC(=O)C1CC([C](F)F)OC1=O + fluorine atom, [F]", "bond_dissociation_enthalpy_kj_per_mol": 532.3}

## FCSCCl

{"bond": "C-S", "radicals_formed": "FC[S] + [CH2]Cl", "bond_dissociation_enthalpy_kj_per_mol": 298.1}
{"bond": "C-S", "radicals_formed": "[CH2]F + [S]CCl", "bond_dissociation_enthalpy_kj_per_mol": 319.7}
{"bond": "C-Cl", "radicals_formed": "[CH2]SCF + chlorine atom, [Cl]", "bond_dissociation_enthalpy_kj_per_mol": 322.5}
{"bond": "C-H", "radicals_formed": "FCS[CH]Cl + hydrogen atom, [H]", "bond_dissociation_enthalpy_kj_per_mol": 394.2}
{"bond": "C-H", "radicals_formed": "F[CH]SCCl + hydrogen atom, [H]", "bond_dissociation_enthalpy_kj_per_mol": 407.0}
{"bond": "C-F", "radicals_formed": "fluorine atom, [F] + [CH2]SCCl", "bond_dissociation_enthalpy_kj_per_mol": 441.8}

## CC(C)C1CCCC(C2CC2)N1

{"bond": "C-C", "radicals_formed": "isopropyl radical, C[CH]C + [CH]1CCCC(C2CC2)N1", "bond_dissociation_enthalpy_kj_per_mol": 336.2}
{"bond": "C-C", "radicals_formed": "methyl radical, [CH3] + C[CH]C1CCCC(C2CC2)N1", "bond_dissociation_enthalpy_kj_per_mol": 366.0}
{"bond": "C-H", "radicals_formed": "CC(C)C1CCC[C](C2CC2)N1 + hydrogen atom, [H]", "bond_dissociation_enthalpy_kj_per_mol": 379.8}
{"bond": "C-H", "radicals_formed": "CC(C)[C]1CCCC(C2CC2)N1 + hydrogen atom, [H]", "bond_dissociation_enthalpy_kj_per_mol": 380.5}
{"bond": "C-C", "radicals_formed": "CC(C)C1CCC[CH]N1 + [CH]1CC1", "bond_dissociation_enthalpy_kj_per_mol": 389.5}
{"bond": "N-H", "radicals_formed": "CC(C)C1CCCC(C2CC2)[N]1 + hydrogen atom, [H]", "bond_dissociation_enthalpy_kj_per_mol": 395.7}
{"bond": "C-H", "radicals_formed": "C[C](C)C1CCCC(C2CC2)N1 + hydrogen atom, [H]", "bond_dissociation_enthalpy_kj_per_mol": 407.2}
{"bond": "C-H", "radicals_formed": "CC(C)C1C[CH]CC(C2CC2)N1 + hydrogen atom, [H]", "bond_dissociation_enthalpy_kj_per_mol": 414.5}
{"bond": "C-H", "radicals_formed": "CC(C)C1[CH]CCC(C2CC2)N1 + hydrogen atom, [H]", "bond_dissociation_enthalpy_kj_per_mol": 417.9}
{"bond": "C-H", "radicals_formed": "CC(C)C1CC[CH]C(C2CC2)N1 + hydrogen atom, [H]", "bond_dissociation_enthalpy_kj_per_mol": 421.3}
{"bond": "C-H", "radicals_formed": "[CH2]C(C)C1CCCC(C2CC2)N1 + hydrogen atom, [H]", "bond_dissociation_enthalpy_kj_per_mol": 422.9}
{"bond": "C-H", "radicals_formed": "CC(C)C1CCCC([C]2CC2)N1 + hydrogen atom, [H]", "bond_dissociation_enthalpy_kj_per_mol": 450.3}
{"bond": "C-H", "radicals_formed": "CC(C)C1CCCC(C2[CH]C2)N1 + hydrogen atom, [H]", "bond_dissociation_enthalpy_kj_per_mol": 455.3}

## O=C(C[N+](=O)[O-])OCc1ccccc1

{"bond": "C-N", "radicals_formed": "[CH2]C(=O)OCc1ccccc1 + O=[N+][O-]", "bond_dissociation_enthalpy_kj_per_mol": 218.6}
{"bond": "C-O", "radicals_formed": "[O]C(=O)C[N+](=O)[O-] + benzyl radical, [CH2]c1ccccc1", "bond_dissociation_enthalpy_kj_per_mol": 336.8}
{"bond": "C-C", "radicals_formed": "O=[C]OCc1ccccc1 + [CH2][N+](=O)[O-]", "bond_dissociation_enthalpy_kj_per_mol": 369.2}
{"bond": "C-H", "radicals_formed": "O=C(C[N+](=O)[O-])O[CH]c1ccccc1 + hydrogen atom, [H]", "bond_dissociation_enthalpy_kj_per_mol": 393.5}
{"bond": "C-H", "radicals_formed": "O=C([CH][N+](=O)[O-])OCc1ccccc1 + hydrogen atom, [H]", "bond_dissociation_enthalpy_kj_per_mol": 415.8}
{"bond": "C-O", "radicals_formed": "O=[C]C[N+](=O)[O-] + [O]Cc1ccccc1", "bond_dissociation_enthalpy_kj_per_mol": 421.2}
{"bond": "C-C", "radicals_formed": "[CH2]OC(=O)C[N+](=O)[O-] + phenyl radical, [c]1ccccc1", "bond_dissociation_enthalpy_kj_per_mol": 431.6}
{"bond": "C-H", "radicals_formed": "O=C(C[N+](=O)[O-])OCc1[c]cccc1 + hydrogen atom, [H]", "bond_dissociation_enthalpy_kj_per_mol": 472.3}
{"bond": "C-H", "radicals_formed": "O=C(C[N+](=O)[O-])OCc1c[c]ccc1 + hydrogen atom, [H]", "bond_dissociation_enthalpy_kj_per_mol": 472.4}
{"bond": "C-H", "radicals_formed": "O=C(C[N+](=O)[O-])OCc1cc[c]cc1 + hydrogen atom, [H]", "bond_dissociation_enthalpy_kj_per_mol": 472.6}

## SCC=CBr

{"bond": "C-S", "radicals_formed": "sulfanyl radical, [SH] + [CH2]C=CBr", "bond_dissociation_enthalpy_kj_per_mol": 247.5}
{"bond": "C-Br", "radicals_formed": "[CH]=CCS + bromine atom, [Br]", "bond_dissociation_enthalpy_kj_per_mol": 338.3}
{"bond": "C-H", "radicals_formed": "S[CH]C=CBr + hydrogen atom, [H]", "bond_dissociation_enthalpy_kj_per_mol": 340.9}
{"bond": "S-H", "radicals_formed": "[S]CC=CBr + hydrogen atom, [H]", "bond_dissociation_enthalpy_kj_per_mol": 367.6}
{"bond": "C-C", "radicals_formed": "[CH2]S + [CH]=CBr", "bond_dissociation_enthalpy_kj_per_mol": 394.6}
{"bond": "C-H", "radicals_formed": "SC[C]=CBr + hydrogen atom, [H]", "bond_dissociation_enthalpy_kj_per_mol": 450.0}
{"bond": "C-H", "radicals_formed": "SCC=[C]Br + hydrogen atom, [H]", "bond_dissociation_enthalpy_kj_per_mol": 456.1}

## C#Cc1ccc2cccc(O)c2c1

{"bond": "O-H", "radicals_formed": "C#Cc1ccc2cccc([O])c2c1 + hydrogen atom, [H]", "bond_dissociation_enthalpy_kj_per_mol": 341.7}
{"bond": "C-O", "radicals_formed": "C#Cc1ccc2ccc[c]c2c1 + hydroxyl radical, [OH]", "bond_dissociation_enthalpy_kj_per_mol": 468.9}
{"bond": "C-H", "radicals_formed": "C#Cc1ccc2c[c]cc(O)c2c1 + hydrogen atom, [H]", "bond_dissociation_enthalpy_kj_per_mol": 472.1}
{"bond": "C-H", "radicals_formed": "C#Cc1[c]c2c(O)cccc2cc1 + hydrogen atom, [H]", "bond_dissociation_enthalpy_kj_per_mol": 473.8}
{"bond": "C-H", "radicals_formed": "C#Cc1c[c]c2cccc(O)c2c1 + hydrogen atom, [H]", "bond_dissociation_enthalpy_kj_per_mol": 474.2}
{"bond": "C-H", "radicals_formed": "C#Cc1ccc2cc[c]c(O)c2c1 + hydrogen atom, [H]", "bond_dissociation_enthalpy_kj_per_mol": 475.6}
{"bond": "C-H", "radicals_formed": "C#Cc1[c]cc2cccc(O)c2c1 + hydrogen atom, [H]", "bond_dissociation_enthalpy_kj_per_mol": 476.9}
{"bond": "C-H", "radicals_formed": "C#Cc1ccc2[c]ccc(O)c2c1 + hydrogen atom, [H]", "bond_dissociation_enthalpy_kj_per_mol": 477.3}
{"bond": "C-H", "radicals_formed": "[C]#Cc1ccc2cccc(O)c2c1 + hydrogen atom, [H]", "bond_dissociation_enthalpy_kj_per_mol": 542.4}
{"bond": "C-C", "radicals_formed": "[C]#C + Oc1cccc2cc[c]cc12", "bond_dissociation_enthalpy_kj_per_mol": 585.8}

## CC(=O)CCC(=O)ON=Cc1ccc(C#N)cc1

{"bond": "N-O", "radicals_formed": "CC(=O)CCC([O])=O + [N]=Cc1ccc(C#N)cc1", "bond_dissociation_enthalpy_kj_per_mol": 223.1}
{"bond": "C-O", "radicals_formed": "CC(=O)CC[C]=O + N#Cc1ccc(C=N[O])cc1", "bond_dissociation_enthalpy_kj_per_mol": 305.2}
{"bond": "C-C", "radicals_formed": "[CH2]C(C)=O + [CH2]C(=O)ON=Cc1ccc(C#N)cc1", "bond_dissociation_enthalpy_kj_per_mol": 343.8}
{"bond": "C-C", "radicals_formed": "acetyl radical, C[C]=O + [CH2]CC(=O)ON=Cc1ccc(C#N)cc1", "bond_dissociation_enthalpy_kj_per_mol": 357.2}
{"bond": "C-C", "radicals_formed": "methyl radical, [CH3] + N#Cc1ccc(C=NOC(=O)CC[C]=O)cc1", "bond_dissociation_enthalpy_kj_per_mol": 360.9}
{"bond": "C-H", "radicals_formed": "CC(=O)[CH]CC(=O)ON=Cc1ccc(C#N)cc1 + hydrogen atom, [H]", "bond_dissociation_enthalpy_kj_per_mol": 392.5}
{"bond": "C-C", "radicals_formed": "[CH2]CC(C)=O + N#Cc1ccc(C=NO[C]=O)cc1", "bond_dissociation_enthalpy_kj_per_mol": 392.6}
{"bond": "C-H", "radicals_formed": "CC(=O)C[CH]C(=O)ON=Cc1ccc(C#N)cc1 + hydrogen atom, [H]", "bond_dissociation_enthalpy_kj_per_mol": 399.0}
{"bond": "C-H", "radicals_formed": "[CH2]C(=O)CCC(=O)ON=Cc1ccc(C#N)cc1 + hydrogen atom, [H]", "bond_dissociation_enthalpy_kj_per_mol": 404.6}
{"bond": "C-H", "radicals_formed": "CC(=O)CCC(=O)ON=[C]c1ccc(C#N)cc1 + hydrogen atom, [H]", "bond_dissociation_enthalpy_kj_per_mol": 433.0}
{"bond": "C-C", "radicals_formed": "[CH]=NOC(=O)CCC(C)=O + N#Cc1cc[c]cc1", "bond_dissociation_enthalpy_kj_per_mol": 469.6}
{"bond": "C-H", "radicals_formed": "CC(=O)CCC(=O)ON=Cc1[c]cc(C#N)cc1 + hydrogen atom, [H]", "bond_dissociation_enthalpy_kj_per_mol": 476.2}
{"bond": "C-H", "radicals_formed": "CC(=O)CCC(=O)ON=Cc1c[c]c(C#N)cc1 + hydrogen atom, [H]", "bond_dissociation_enthalpy_kj_per_mol": 480.1}
{"bond": "C-C", "radicals_formed": "CC(=O)CCC(=O)ON=Cc1cc[c]cc1 + [C]#N", "bond_dissociation_enthalpy_kj_per_mol": 557.5}